Conformers of C[C@H](c1ccccc1)c1cccc2c(S(N)(=O)=O)nccc12, calculated (isolated molecules, atoms numbered as in the SMILES, hydrogens last, machine-learned potential, ±0.004 eV)

conformer: shape, relative energy (eV)
1: C1-C2-C3-C4 -88°; C1-C2-C9-C10 13°; C13-C14-S15-N16 -180°; C14-S15-N16-H35 63°, 0.000
2: C1-C2-C3-C4 -171°; C1-C2-C9-C10 -106°; C13-C14-S15-N16 -180°; C14-S15-N16-H35 63°, 0.056
3: C1-C2-C3-C4 -172°; C1-C2-C9-C10 -108°; C13-C14-S15-N16 178°; C14-S15-N16-H35 -65°, 0.057